Electron affinities of radicals, computed (gas phase, 298.15 K, ±3 kJ/mol)

| radical | anion | electron affinity (kJ/mol) |
| --- | --- | --- |
| [O]Cc1cccc(C(=O)OCc2ccccc2)c1 | O=C(OCc1ccccc1)c1cccc(C[O-])c1 | 226 |